Reaction thermochemistry, calculated (gas phase, 298.15 K, ±3 kJ/mol):

reaction: heat of reaction (kJ/mol)
- COC1CCN(S)C1 + chlorine, ClCl -> COC1CCN(S)C1Cl + hydrogen chloride, Cl: -144
- COC1CCN(S)C1 + chlorine, ClCl -> SN1CCC(OCCl)C1 + hydrogen chloride, Cl: -134
- C=COC(=O)CC(C)C + water, O -> CC(C)CC(=O)OCCO: -38
- C=COC(=O)CC(C)C + methane, C -> vinyl acetate, C=COC(C)=O + isobutane, CC(C)C: 11
- C=COC(=O)CC(C)C + water, O -> CC(C)CC(=O)OC(C)O: -87
- C=COC(=O)CC(C)C + hydrogen chloride, Cl -> CC(C)CC(=O)OCCCl: -57
- C[Si](C)(C)C=CC#N + water, O -> C[Si](C)(C)C=CC(N)=O: -73
- C[Si](C)(C)C=CC#N + bromine, BrBr -> C[Si](C)(C)C(Br)C(Br)C#N: -88
- C[Si](C)(C)C=CC#N + hydrogen, [H][H] -> C[Si](C)(C)CCC#N: -119
- C[Si](C)(C)C=CC#N + water, O -> C[Si](C)(C)CC(O)C#N: -27
- CC(C)c1nc(O)cs1 + chlorine, ClCl -> CC(CCl)c1nc(O)cs1 + hydrogen chloride, Cl: -118
- CC(C)c1nc(O)cs1 + chlorine, ClCl -> CC(C)(Cl)c1nc(O)cs1 + hydrogen chloride, Cl: -125
- CC(C)c1nc(O)cs1 + methane, C -> propane, CCC + Cc1nc(O)cs1: 20
- CC(C)c1nc(O)cs1 + nitric acid, O[N+](=O)[O-] -> CC(C)c1nc(O)c([N+](=O)[O-])s1 + water, O: -124
- O=CC=CCCl + 1,3-butadiene, C=CC=C -> O=CC1CC=CCC1CCl: -162
- O=CC=CCCl + bromine, BrBr -> O=CC(Br)C(Br)CCl: -93
- O=CC=CCCl + chlorine, ClCl -> O=CC=CC(Cl)Cl + hydrogen chloride, Cl: -108
- O=CC=CCCl + water, O -> O=CC(O)CCCl: -44
- C=CC1CC=CC(=O)C1 + bromine, BrBr -> C=CC1CC(=O)C(Br)C(Br)C1: -102
- C=CC1CC=CC(=O)C1 + water, O -> CC(O)C1CC=CC(=O)C1: -51
- C=CC1CC=CC(=O)C1 + water, O -> C=CC1CCC(O)C(=O)C1: -39
- C=CC1CC=CC(=O)C1 + methylamine, CN -> C=CC1CC=CC(=NC)C1 + water, O: -5
- Oc1ccc(S)cc1 + chlorine, ClCl -> Oc1ccc(S)cc1Cl + hydrogen chloride, Cl: -127
- Oc1ccc(S)cc1 + nitric acid, O[N+](=O)[O-] -> O=[N+]([O-])c1cc(O)ccc1S + water, O: -113
- Oc1ccc(S)cc1 + nitric acid, O[N+](=O)[O-] -> O=[N+]([O-])c1cc(S)ccc1O + water, O: -137
- Oc1ccc(S)cc1 + chlorine, ClCl -> Oc1ccc(S)c(Cl)c1 + hydrogen chloride, Cl: -121
- CN(C)C=N + hydrogen, [H][H] -> CN(C)CN: -53
- CN(C)C=N + chlorine, ClCl -> CN(C=N)CCl + hydrogen chloride, Cl: -135